Reaction enthalpies from bond strengths, calculated (gas phase, 298.15 K, bond dissociation enthalpies in kJ/mol, ±2 kJ/mol)

C=C(C)C=CC(=O)OC + CCl -> C + C=C(C=CC(=O)OC)CCl: ΔH -8.0 kJ/mol
  broken: H-C in C=C(C)C=CC(=O)OC 381.1, C-Cl in CCl 349.7
  formed: H-C in C 438.0, C-Cl in C=C(C=CC(=O)OC)CCl 300.8

O=[N+]([O-])c1cc(Br)[nH]n1 + F -> O=[N+]([O-])c1cc(F)[nH]n1 + Br: ΔH 28.7 kJ/mol
  broken: C-Br in O=[N+]([O-])c1cc(Br)[nH]n1 357.7, F-H in F 570.3
  formed: C-F in O=[N+]([O-])c1cc(F)[nH]n1 534.6, Br-H in Br 364.7